Electron affinities of radicals, computed (gas phase, 298.15 K, from a machine-learned potential, ±0.7 kcal/mol)

| radical | anion | electron affinity (kcal/mol) |
| --- | --- | --- |
| [C]#CC1CCC(NS(=O)(=O)c2nnno2)C1C=C | [C-]#CC1CCC(NS(=O)(=O)c2nnno2)C1C=C | 88.3 |
| C#CC1CCC([N]S(=O)(=O)c2nnno2)C1C=C | C#CC1CCC([N-]S(=O)(=O)c2nnno2)C1C=C | 100.4 |